Enthalpies of isomers, calculated (gas phase, 298.15 K)

C8H11NO2 (±0.2 kcal/mol)

isomer: enthalpy above the lowest of these (kcal/mol)
CC(=O)N/C=C/C=C/[C@H]1CO1: 0.0
CC(=O)N/C=C\C=C/[C@H]1CO1: 0.7
CC(=O)N/C=C\C=C\[C@H]1CO1: 0.8
CC(=O)N/C=C/C=C\[C@H]1CO1: 1.5

C9H14O2 (±0.2 kcal/mol)

CC(C)/C=C/C=C/CC(=O)O: 0.0
CC(C)/C=C/C=C\CC(=O)O: 1.1
CC(C)/C=C\C=C\CC(=O)O: 1.3
CC(C)/C=C\C=C/CC(=O)O: 2.5

C12H11N3O3 (±0.8 kcal/mol)

COC(=O)c1nccc2nccc(NC(C)=O)c12: 0.0
CC(=O)Nc1cc(OC(=O)c2ccccc2)[nH]n1: 7.5
CC(=O)NCC(=O)O/N=C/c1ccc(C#N)cc1: 38.4
CC(=O)Nc1ccc(-c2ccc([N+](=O)[O-])cc2)[nH]1: 58.2
O=[N+]([O-])c1ccc(-c2ccnc(CCO)n2)cc1: 72.2
C#Cc1nnc2c(CC(=O)[C@H](C)N)coc2c1O: 87.2

C19H21NO2S2 (±0.3 kcal/mol)

C=C[C@H](C(=O)c1ccccc1C)[C@H]1CCSC[C@@H]1Oc1cnsc1: 0.0
C=C[C@H](C(=O)c1ccccc1C)[C@@H]1CCSC[C@@H]1Oc1cnsc1: 0.5
C=C[C@H](C(=O)c1ccccc1C)[C@@H]1CCSC[C@H]1Oc1cnsc1: 3.0
C=C[C@H](C(=O)c1ccccc1C)[C@H]1CCSC[C@H]1Oc1cnsc1: 3.1